Heats of reaction, computed (isolated molecules, 298.15 K, ±1 kcal/mol)

{"reaction": "CC(Cl)c1ccc2c(c1)C(C(C)(C)C)CC2F + ClCl = CC(Cl)c1cc2c(cc1Cl)C(F)CC2C(C)(C)C + Cl", "reaction_enthalpy_kcal_per_mol": -28.6, "delta_g_kcal_per_mol": -28.0}
{"reaction": "CC(Cl)c1ccc2c(c1)C(C(C)(C)C)CC2F + ClCl = CC(C)(C)C1CC(F)c2ccc(C(Cl)CCl)cc21 + Cl", "reaction_enthalpy_kcal_per_mol": -27.0, "delta_g_kcal_per_mol": -26.2}